Tautomeric equilibria, calculated (gas phase, 298.15 K, ±0.019 eV):

tautomer A,tautomer B,ΔH (A to B) (eV),ΔG (A to B) (eV),B at equilibrium (%)
C=CCC(C)CNC(C)=O,C=CCC(C)CNC(=C)O,1.114,1.146,<1
C=CCC(C)CNC(C)=O,C=CCC(C)CN=C(C)O,0.545,0.565,<1
C=CCC(C)COC(C)=O,C=CCC(C)COC(=C)O,1.124,1.154,<1
C=CCC(C)C[N+](=O)[O-],C=CCC(C)C=[N+]([O-])O,0.539,0.563,<1
CC(=O)CC(C)CBr,C=C(O)CC(C)CBr,0.539,0.557,<1
CC(=O)CC(C)CBr,CC(O)=CC(C)CBr,0.474,0.485,<1